**Calculated bonds broken and formed (isolated molecules, 298.15 K, bond dissociation enthalpies in kcal/mol, ±0.5 kcal/mol)**

C=COC(C=C)C=C + hydrogen sulfide, S -> C=CC(C=C)OC=CS + hydrogen, [H][H]: ΔH 11.1 kcal/mol
  broken: C-H in C=COC(C=C)C=C 113.3, S-H in hydrogen sulfide, S 90.9
  formed: C-S in C=CC(C=C)OC=CS 89.0, H-H in hydrogen, [H][H] 104.1

NCCON=O + chlorine, ClCl -> NCC(Cl)ON=O + hydrogen chloride, Cl: ΔH -31.6 kcal/mol
  broken: C-H in NCCON=O 96.9, Cl-Cl in chlorine, ClCl 57.8
  formed: C-Cl in NCC(Cl)ON=O 83.3, H-Cl in hydrogen chloride, Cl 103.0